## Calculated geometry (gas phase, Å, at the energy minimum)

20
C9H7BrN2O
N 0.247 -0.765 -0.481
C -1.202 2.227 1.151
H 1.143 -1.215 -0.380
N 2.294 -3.277 -1.374
H 1.858 2.177 2.554
O -1.744 -0.927 -1.600
C -0.151 2.629 1.960
C -1.127 1.115 0.322
C -0.628 -1.331 -1.351
C 0.060 0.383 0.313
C 1.218 -3.016 -1.709
C 1.133 0.769 1.119
Br -2.806 3.223 1.172
C 1.023 1.884 1.934
H -0.839 -3.390 -1.832
H 2.049 0.194 1.104
H -0.192 -2.406 -3.133
C -0.132 -2.595 -2.063
H -0.248 3.499 2.592
H -1.957 0.823 -0.298

Structure: N#CCC(=O)Nc1cccc(Br)c1

22
C9H9N3O
C 1.873 2.111 -0.980
N -1.199 -4.419 -0.655
H 2.659 0.822 -2.496
C 1.962 0.913 -1.675
H 2.500 2.949 -1.251
C 0.974 2.230 0.080
H 1.242 -1.103 -1.875
H 0.051 3.541 1.324
N 0.916 3.404 0.829
C 0.271 -0.045 -0.270
C -1.654 -3.680 0.110
H 1.198 4.232 0.333
C -2.162 -2.679 1.040
H -3.224 -2.519 0.862
C -1.482 -1.306 0.967
N -0.510 -1.182 0.032
O -1.854 -0.441 1.734
H -0.318 -1.992 -0.535
C 1.169 -0.171 -1.331
C 0.168 1.146 0.438
H -2.054 -3.037 2.062
H -0.527 1.228 1.258

Structure: N#CCC(=O)Nc1cccc(N)c1

21
C9H8N2OS
C -1.575 0.525 0.742
H 1.662 -3.547 -0.922
N -0.325 -4.149 1.472
C 0.322 1.264 -0.569
C 0.530 -3.703 0.834
H -0.439 -1.685 0.766
C -0.352 0.262 0.124
H -3.069 2.000 1.141
C -2.122 1.796 0.663
C 1.298 -1.559 -0.261
O 2.121 -0.951 -0.912
H -1.896 3.798 -0.085
C 1.556 -3.042 0.036
N 0.145 -1.052 0.243
S 0.543 3.855 -1.503
C -0.245 2.536 -0.640
H 1.621 3.162 -1.885
H 2.516 -3.104 0.546
H -2.090 -0.261 1.277
C -1.466 2.808 -0.026
H 1.265 1.046 -1.041

Structure: N#CCC(=O)Nc1cccc(S)c1

20
C9H8N2O
C 0.210 0.280 0.375
H 1.677 0.308 3.428
C 1.281 0.688 2.498
H 1.758 2.738 2.928
C -1.190 -3.000 -1.696
C 0.249 1.643 0.085
N -1.002 -3.939 -1.048
H -2.444 -1.611 -2.636
C 1.326 2.049 2.217
N -0.335 -0.685 -0.498
H 0.692 -1.253 1.801
H -0.872 -1.809 -3.390
H -0.301 -1.634 -0.162
C -1.385 -1.756 -2.431
H 0.840 3.570 0.787
C 0.810 2.514 1.015
C 0.727 -0.193 1.582
C -0.884 -0.491 -1.721
O -1.010 0.575 -2.287
H -0.149 2.007 -0.847

Structure: N#CCC(=O)Nc1ccccc1

24
C10H9N3O2
H -1.098 -0.605 -3.162
N -0.789 2.343 -3.732
C -1.392 -0.138 -1.115
H -2.362 0.577 -2.846
C -0.332 1.345 -2.949
C 0.104 -0.512 0.825
H -1.188 -1.823 3.661
N -0.182 -0.152 -0.498
C 1.776 -0.647 2.558
H -1.751 2.406 -4.002
O -2.449 -0.468 -0.612
H 2.147 0.123 0.591
C 3.127 -0.426 2.990
N 4.216 -0.246 3.338
H -1.847 -1.220 1.361
C -0.836 -1.064 1.698
H 0.577 0.229 -1.054
C -0.454 -1.398 2.993
H -0.146 3.060 -4.016
C -1.350 0.286 -2.582
O 0.835 1.289 -2.587
H 1.138 -1.456 4.444
C 0.843 -1.197 3.438
C 1.413 -0.305 1.259

Structure: N#Cc1cccc(NC(=O)CC(N)=O)c1